Distorted molecules, calculated positions (Å), relaxed positions (Å), forces (eV/Å, ±0.009) and work on the way back, half of force times distance (eV). Atoms in the order of the SMILES, hydrogens last

O=C[C@H](/C=C/C(=O)O)c1ccco1

21
positions, relaxed positions, forces, work
O 1.447 -0.748 2.753 1.447 -0.748 2.753 -0.073 -0.049 -0.242 0.000
C 0.641 -1.335 2.079 0.641 -1.335 2.079 -0.276 0.007 0.288 0.000
C 0.489 -1.152 0.576 0.489 -1.152 0.576 6.497 -2.041 0.378 0.000
C 1.507 -0.196 0.029 1.507 -0.196 0.029 0.576 0.123 -0.029 0.000
C 1.221 0.877 -0.706 1.221 0.877 -0.706 -0.073 -0.040 0.018 0.000
C 2.313 1.739 -1.203 2.313 1.739 -1.203 -0.012 0.006 0.006 0.000
O 3.493 1.547 -1.053 3.493 1.547 -1.053 0.017 -0.001 -0.002 0.000
O 1.827 2.807 -1.871 1.827 2.807 -1.871 0.013 -0.016 0.003 0.000
C -0.740 -0.964 0.141 -0.926 -0.813 0.268 -13.263 7.235 3.667 2.013
C -1.856 -0.051 0.900 -1.856 -0.051 0.900 2.748 -2.324 -2.099 0.000
C -3.026 -0.080 0.076 -3.026 -0.080 0.076 1.419 0.012 1.015 0.000
C -2.715 -0.855 -0.989 -2.715 -0.855 -0.989 0.635 -0.156 0.140 0.000
O -1.438 -1.314 -0.891 -1.438 -1.314 -0.891 0.541 -2.275 -3.333 0.000
H -0.062 -2.061 2.522 -0.062 -2.061 2.522 -0.011 0.010 -0.064 0.000
H 0.681 -2.145 0.148 0.681 -2.145 0.148 1.039 -0.434 0.171 0.000
H 2.546 -0.407 0.253 2.546 -0.407 0.253 0.000 0.028 0.015 0.000
H 0.207 1.159 -0.955 0.207 1.159 -0.955 -0.006 -0.007 0.004 0.000
H 2.596 3.313 -2.161 2.596 3.313 -2.161 -0.007 0.001 0.005 0.000
H -1.719 0.473 1.830 -1.719 0.473 1.830 0.063 0.010 0.075 0.000
H -3.967 0.409 0.257 -3.967 0.409 0.257 0.033 -0.008 0.017 0.000
H -3.259 -1.167 -1.861 -3.259 -1.167 -1.861 0.142 -0.081 -0.033 0.000

Sum of the work: 2.013 eV. Energy above the relaxed shape: 2.235 eV

C/N=C/COc1ccccc1

22
positions, relaxed positions, forces, work
C 2.405 2.739 0.280 2.372 2.795 0.272 -5.131 5.061 3.947 0.211
N 1.759 1.723 1.051 1.837 1.668 1.012 8.155 -0.808 -0.830 0.356
C 0.582 1.594 1.067 0.582 1.618 1.163 -5.438 -1.112 4.262 0.191
C -0.163 0.524 2.067 -0.057 0.518 1.958 6.542 -2.922 -13.459 1.089
O -1.220 0.148 1.300 -1.231 0.023 1.336 -3.480 -2.226 -2.006 0.122
C -1.178 -0.751 0.135 -1.074 -0.764 0.230 3.291 2.636 5.159 0.399
C -2.290 -1.282 -0.284 -2.259 -1.229 -0.340 -3.607 0.285 -0.595 -0.032
C -2.089 -2.094 -1.435 -2.214 -2.047 -1.457 -15.207 1.742 3.894 0.949
C -0.986 -2.306 -1.892 -0.991 -2.410 -2.017 6.000 -7.207 -10.138 0.993
C 0.155 -1.933 -1.342 0.181 -1.942 -1.445 5.424 -3.356 -5.324 0.360
C 0.059 -1.182 -0.330 0.155 -1.117 -0.320 4.028 6.006 6.164 0.419
H 1.508 3.523 -0.168 1.596 3.473 -0.098 2.424 -1.643 1.173 0.189
H 2.978 2.570 -0.473 2.953 2.420 -0.568 2.968 -2.736 -5.119 0.411
H 3.170 3.329 0.854 3.053 3.347 0.917 -1.293 -0.285 0.407 0.086
H 0.016 2.406 0.748 -0.098 2.369 0.741 -2.032 1.113 -1.333 0.100
H 0.604 -0.237 2.164 0.668 -0.274 2.147 -0.012 -0.405 0.394 0.004
H -0.415 0.852 2.859 -0.399 0.915 2.913 -3.596 4.570 10.122 0.388
H -3.286 -0.920 0.170 -3.198 -0.940 0.110 1.636 -1.044 -1.003 0.113
H -3.237 -2.407 -1.801 -3.137 -2.406 -1.890 3.615 0.251 0.179 0.173
H -0.851 -3.069 -2.927 -0.957 -3.048 -2.889 -0.659 2.320 2.968 0.116
H 1.079 -2.316 -1.976 1.137 -2.214 -1.870 -1.445 1.254 2.183 0.138
H 1.018 -0.655 0.151 1.082 -0.757 0.098 -2.184 -1.492 -1.043 0.034

Sum of the work: 6.809 eV. Energy above the relaxed shape: 6.654 eV

C=C[C@H](CN)C[C@H](C=C)CC(=O)O

30
positions, relaxed positions, forces, work
C -3.038 0.940 -0.606 -3.025 0.908 -0.604 1.144 -2.646 1.109 0.051
C -2.217 -0.136 -0.369 -2.207 -0.118 -0.374 -0.837 1.452 -0.097 0.009
C -0.927 -0.374 -1.090 -0.920 -0.367 -1.103 0.265 0.669 -1.151 0.011
C -1.054 -1.621 -1.994 -1.055 -1.619 -1.972 -1.685 -0.825 1.730 0.019
N 0.125 -1.834 -2.735 0.150 -1.828 -2.774 1.522 -1.012 -2.304 0.061
C 0.264 -0.539 -0.120 0.245 -0.517 -0.124 0.033 1.312 -1.078 0.016
C 0.479 0.668 0.815 0.460 0.682 0.812 -0.714 -0.115 -0.207 0.006
C 0.743 1.908 0.042 0.736 1.933 0.028 -1.321 1.000 -1.018 0.024
C 1.863 2.602 -0.026 1.889 2.599 -0.027 1.460 -1.164 1.022 0.020
C 1.568 0.386 1.819 1.557 0.367 1.816 -0.699 -0.720 0.568 0.010
C 1.130 -0.682 2.807 1.146 -0.668 2.825 0.511 -0.199 1.079 0.012
O 0.012 -1.055 3.058 0.022 -1.037 3.052 0.241 0.227 -0.394 0.004
O 2.207 -1.179 3.512 2.210 -1.145 3.505 0.161 1.418 -1.677 0.030
H -2.787 1.663 -1.333 -2.791 1.653 -1.354 0.144 0.672 -0.648 0.003
H -3.948 1.016 -0.044 -3.945 1.032 -0.051 -0.272 0.258 0.042 0.002
H -2.461 -0.859 0.421 -2.464 -0.842 0.394 -0.073 0.291 -0.335 0.007
H -0.743 0.500 -1.797 -0.734 0.480 -1.772 -0.148 -0.852 0.847 0.018
H -1.979 -1.569 -2.606 -1.967 -1.527 -2.573 0.309 0.218 0.321 0.012
H -1.197 -2.519 -1.303 -1.182 -2.487 -1.322 0.125 0.995 -0.790 0.024
H 0.255 -1.130 -3.465 0.223 -1.108 -3.481 -0.110 0.117 0.516 -0.001
H 0.062 -2.697 -3.312 0.096 -2.710 -3.265 0.014 0.638 0.898 0.017
H 0.053 -1.400 0.454 0.053 -1.403 0.488 -0.057 -1.076 0.801 0.015
H 1.179 -0.701 -0.706 1.159 -0.702 -0.690 -0.248 -0.083 0.160 0.004
H -0.475 0.828 1.342 -0.467 0.839 1.371 0.314 -0.081 0.065 0.002
H -0.094 2.354 -0.541 -0.100 2.305 -0.554 0.381 -0.695 0.503 0.013
H 2.009 3.457 -0.617 1.986 3.486 -0.636 -0.174 1.003 -0.672 0.023
H 2.755 2.255 0.501 2.765 2.288 0.526 -0.212 0.173 -0.105 0.000
H 2.464 0.017 1.357 2.469 0.023 1.325 0.546 -0.042 -0.311 0.006
H 1.819 1.281 2.381 1.832 1.257 2.387 0.066 0.010 0.175 0.001
H 1.876 -1.774 4.155 1.859 -1.772 4.150 -0.687 -0.948 0.949 0.003

Sum of the work: 0.423 eV. Energy above the relaxed shape: 0.424 eV